Electron affinities of radicals (calculated, gas phase, 298.15 K, from a machine-learned potential, ±0.02 eV):

radical: anion, electron affinity (eV)
- N#C[CH]c1ccc(C(F)(F)F)cc1: N#C[CH-]c1ccc(C(F)(F)F)cc1, 2.482